Conformers, computed (isolated molecules, atoms numbered as in the SMILES, hydrogens last, machine-learned potential, ±0.004 eV)

FC(F)(F)OCCCC1CC1:

conformer	shape	ΔE (eV)
1	F1-C2-O5-C6 58°; C2-O5-C6-C7 178°; O5-C6-C7-C8 -63°; C6-C7-C8-C9 -61°; C7-C8-C9-C10 91°	0.000
2	F1-C2-O5-C6 180°; C2-O5-C6-C7 177°; O5-C6-C7-C8 -63°; C6-C7-C8-C9 -179°; C7-C8-C9-C10 -83°	0.016
3	F1-C2-O5-C6 59°; C2-O5-C6-C7 179°; O5-C6-C7-C8 -61°; C6-C7-C8-C9 -60°; C7-C8-C9-C10 -76°	0.023
4	F1-C2-O5-C6 -63°; C2-O5-C6-C7 -100°; O5-C6-C7-C8 -56°; C6-C7-C8-C9 -60°; C7-C8-C9-C10 159°	0.043
5	F1-C2-O5-C6 60°; C2-O5-C6-C7 180°; O5-C6-C7-C8 177°; C6-C7-C8-C9 65°; C7-C8-C9-C10 149°	0.046

FC(F)(F)OCCC[C@@H]1CO1:

conformer	shape	ΔE (eV)
1	F1-C2-O5-C6 61°; C2-O5-C6-C7 -179°; O5-C6-C7-C8 59°; C6-C7-C8-C9 59°; C7-C8-C9-C10 132°	0.000
2	F1-C2-O5-C6 -179°; C2-O5-C6-C7 179°; O5-C6-C7-C8 -64°; C6-C7-C8-C9 -68°; C7-C8-C9-C10 146°	0.002
3	F1-C2-O5-C6 -180°; C2-O5-C6-C7 -179°; O5-C6-C7-C8 -177°; C6-C7-C8-C9 -63°; C7-C8-C9-C10 148°	0.002
4	F1-C2-O5-C6 -59°; C2-O5-C6-C7 -175°; O5-C6-C7-C8 61°; C6-C7-C8-C9 61°; C7-C8-C9-C10 -98°	0.009
5	F1-C2-O5-C6 61°; C2-O5-C6-C7 -178°; O5-C6-C7-C8 62°; C6-C7-C8-C9 178°; C7-C8-C9-C10 141°	0.010